Conformers of C=C[C@@H](COC)N/C=C/OC, calculated (isolated molecules, atoms numbered as in the SMILES, hydrogens last, machine-learned potential, ±0.004 eV)

| conformer | shape | energy above the lowest (eV) |
| --- | --- | --- |
| 1 | C1-C2-C3-C4 100°; C2-C3-C4-O5 172°; C3-C4-O5-C6 70°; C2-C3-N7-C8 80°; C3-N7-C8-C9 -14°; hydrogen bond N7-H···O5 2.23 Å | 0.000 |
| 2 | C1-C2-C3-C4 116°; C2-C3-C4-O5 174°; C3-C4-O5-C6 71°; C2-C3-N7-C8 73°; C3-N7-C8-C9 127° | 0.006 |
| 3 | C1-C2-C3-C4 110°; C2-C3-C4-O5 65°; C3-C4-O5-C6 179°; C2-C3-N7-C8 63°; C3-N7-C8-C9 15° | 0.052 |
| 4 | C1-C2-C3-C4 122°; C2-C3-C4-O5 64°; C3-C4-O5-C6 178°; C2-C3-N7-C8 61°; C3-N7-C8-C9 -137° | 0.072 |